Electron affinities of radicals (computed, gas phase, 298.15 K, machine-learned potential, ±0.5 kcal/mol):

radical	anion	electron affinity (kcal/mol)
C=C[C](C#N)CCN	C=C[C-](C#N)CCN	41.2
C=CC(C#N)CC[NH]	C=CC(C#N)CC[NH-]	32.0
C=C[C](C)C#N	C=C[C-](C)C#N	38.0
C=CC[C](C#N)C(C)C	C=CC[C-](C#N)C(C)C	32.8
C=CCC[C](C#N)C#N	C=CCC[C-](C#N)C#N	62.0
C=CCC[C](C)C#N	C=CCC[C-](C)C#N	29.0